Electron affinities of radicals (calculated, gas phase, 298.15 K, ±0.4 kcal/mol):

radical,anion,electron affinity (kcal/mol)
[O]c1cc[nH]c1,[O-]c1cc[nH]c1,30.2
OC1=C[N]C=C1,Oc1cc[n-]c1,44.0
[O]c1cc(F)co1,[O-]c1cc(F)co1,47.2
[O]c1ccc(CSc2ccccc2)cn1,[O-]c1ccc(CSc2ccccc2)cn1,65.9